Tautomeric equilibria (calculated, gas phase, 298.15 K, ±2 kJ/mol)

| tautomer A | tautomer B | ΔH (A to B) (kJ/mol) | ΔG (A to B) (kJ/mol) |
| --- | --- | --- | --- |
| O=C(O)CC(=O)OCC(F)(F)F | O=C(C=C(O)O)OCC(F)(F)F | 29 | 33 |
| O=C(O)CC(=O)OCC(F)(F)F | O=C(O)C=C(O)OCC(F)(F)F | 35 | 40 |
| O=C(O)CC(=O)OCC1CC1 | O=C(O)C=C(O)OCC1CC1 | 36 | 39 |
| O=C(O)CC(=O)OCC1CC1 | O=C(C=C(O)O)OCC1CC1 | 33 | 37 |
| O=C(O)CC(=O)OCCc1ccccc1 | O=C(C=C(O)O)OCCc1ccccc1 | 37 | 38 |
| O=C(O)CC(=O)OCCc1ccccc1 | O=C(O)C=C(O)OCCc1ccccc1 | 41 | 43 |
| O=C(O)CC(=O)OCS | O=C(C=C(O)O)OCS | 29 | 32 |
| O=C(O)CC(=O)OCS | O=C(O)C=C(O)OCS | 43 | 45 |